# Calculated electron affinities of radicals (isolated molecules, 298.15 K, machine-learned potential, ±0.02 eV)

{"radical": "OC[N]c1cccc(Br)c1", "anion": "OC[N-]c1cccc(Br)c1", "electron_affinity_ev": 2.246}
{"radical": "[O]CNc1cccc(Br)c1", "anion": "[O-]CNc1cccc(Br)c1", "electron_affinity_ev": 2.657}